Reaction enthalpies from bond strengths (calculated, gas phase, 298.15 K, bond dissociation enthalpies in kJ/mol, machine-learned potential, ±3 kJ/mol)

C#CC1(OC(=O)c2n[nH]c(C(C)C)n2)CC1(C#C)OC(F)(F)F + ClCl → C#CC1(OC(=O)c2n[nH]c(C(C)CCl)n2)CC1(C#C)OC(F)(F)F + Cl; broken C-H in C#CC1(OC(=O)c2n[nH]c(C(C)C)n2)CC1(C#C)OC(F)(F)F 427.4, Cl-Cl in ClCl 242.0; formed C-Cl in C#CC1(OC(=O)c2n[nH]c(C(C)CCl)n2)CC1(C#C)OC(F)(F)F 358.6, H-Cl in Cl 431.1; ΔH 669.4 - 789.7 = -120.3 kJ/mol